Computed tautomeric equilibria (gas phase, 298.15 K, machine-learned potential, ±0.4 kcal/mol):

{"tautomer_a": "CC(=O)OCC(=O)CF", "tautomer_b": "CC(=O)OC=C(O)CF", "delta_h_a_to_b_kcal_per_mol": 8.6, "delta_g_a_to_b_kcal_per_mol": 8.5, "b_at_equilibrium": "<1"}
{"tautomer_a": "CC(=O)OCC(=O)CF", "tautomer_b": "C=C(O)OC=C(O)CF", "delta_h_a_to_b_kcal_per_mol": 34.5, "delta_g_a_to_b_kcal_per_mol": 35.0, "b_at_equilibrium": "<1"}
{"tautomer_a": "CC(=O)OCC(=O)CF", "tautomer_b": "C=C(O)OCC(=O)CF", "delta_h_a_to_b_kcal_per_mol": 27.8, "delta_g_a_to_b_kcal_per_mol": 28.6, "b_at_equilibrium": "<1"}
{"tautomer_a": "CC(=O)OCC(=O)CF", "tautomer_b": "CC(=O)OCC(O)=CF", "delta_h_a_to_b_kcal_per_mol": 8.6, "delta_g_a_to_b_kcal_per_mol": 9.4, "b_at_equilibrium": "<1"}
{"tautomer_a": "CC(=O)[Si](C)(C)C", "tautomer_b": "C=C(O)[Si](C)(C)C", "delta_h_a_to_b_kcal_per_mol": 7.3, "delta_g_a_to_b_kcal_per_mol": 8.2, "b_at_equilibrium": "<1"}
{"tautomer_a": "CC(=O)c1ccncc1", "tautomer_b": "C=C(O)c1ccncc1", "delta_h_a_to_b_kcal_per_mol": 11.0, "delta_g_a_to_b_kcal_per_mol": 11.4, "b_at_equilibrium": "<1"}